Computed isomers of C11H13FN2O3S (isolated molecules, 298.15 K, machine-learned potential, ±0.03 eV)

| isomer | relative enthalpy (eV) |
| --- | --- |
| O=C(CS[C@@]1(F)CN1)OC[C@H](O)c1cccnc1 | 0.000 |
| C[C@@]12C[C@]1(F)[C@@H](NC(=O)c1cc(O)on1)C[C@@H]2S | 0.459 |